**Geometry (calculated, gas phase, Å, at the energy minimum)**

11
C3H6OS
H 1.3081 -0.5820 -1.7366
H 0.7701 0.9140 -0.9464
S 1.9724 -0.4495 0.5624
H -2.2361 -0.6978 0.0808
C 0.8627 -0.1669 -0.8403
C -1.1167 0.9139 0.8638
H -1.9487 1.2650 1.4522
C -1.2962 -0.1671 0.1066
H -0.1847 1.4499 0.9396
H 2.2718 -1.7117 0.2418
O -0.4028 -0.7678 -0.7239

Structure: C=COCS